Bonds broken and formed (calculated, isolated molecules, 298.15 K, bond dissociation enthalpies in kJ/mol, machine-learned potential, ±1.8 kJ/mol)

CBC(=O)O + Cl (hydrogen chloride) -> O=C(O)BCCl + [H][H] (hydrogen)
Broken: C-H in CBC(=O)O 397.4, Cl-H in Cl (hydrogen chloride) 431.1
Formed: C-Cl in O=C(O)BCCl 307.8, H-H in [H][H] (hydrogen) 435.4
ΔH = 828.5 - 743.2 = 85.3 kJ/mol